Electron affinities of radicals (computed, gas phase, 298.15 K, machine-learned potential, ±2 kJ/mol)

radical	anion	electron affinity (kJ/mol)
CC(=N[O])Oc1ccccc1	CC(=N[O-])Oc1ccccc1	180.4
[O]Cc1ccc(C2CC2)s1	[O-]Cc1ccc(C2CC2)s1	217.1